**Bond lengths and angles, computed (gas phase, atoms numbered as in the SMILES, hydrogens last)**

COCCOOC:

bond: length (Å)
C1-O2: 1.407
O2-C3: 1.407
C3-C4: 1.507
C4-O5: 1.413
O5-O6: 1.456
O6-C7: 1.412

angle: value (degrees)
C1-O2-C3: 111.5
O2-C3-C4: 109.2
C3-C4-O5: 113.8
C4-O5-O6: 105.6
O5-O6-C7: 104.5

COOCBr:

bond: length (Å)
C1-O2: 1.418
O2-O3: 1.454
O3-C4: 1.372
C4-Br5: 1.968

angle: value (degrees)
C1-O2-O3: 105.3
O2-O3-C4: 106.4
O3-C4-Br5: 113.3

COOCC(C)=O:

bond: length (Å)
C1-O2: 1.415
O2-O3: 1.454
O3-C4: 1.410
C4-C5: 1.522
C5-C6: 1.500
C5=O7: 1.210

angle: value (degrees)
C1-O2-O3: 105.4
O2-O3-C4: 105.4
O3-C4-C5: 114.2
C4-C5-C6: 117.6
C4-C5-O7: 118.8
C6-C5-O7: 123.6